Bond dissociation enthalpy by substituent (computed, gas phase, 298.15 K, machine-learned potential, ±0.6 kcal/mol)

substituent: molecule, product, bond dissociation enthalpy (kcal/mol)
- mercapto: CC(=O)C(S)NC(=O)c1ccccc1, CC(=O)C(S)NC(=O)c1cc[c]cc1 + [H], 111.2
- methyl: CC(=O)C(C)NC(=O)c1ccccc1, CC(=O)C(C)NC(=O)c1cc[c]cc1 + [H], 112.8
- ethyl: CCC(NC(=O)c1ccccc1)C(C)=O, CCC(NC(=O)c1cc[c]cc1)C(C)=O + [H], 112.8
- isopropyl: CC(=O)C(NC(=O)c1ccccc1)C(C)C, CC(=O)C(NC(=O)c1cc[c]cc1)C(C)C + [H], 112.8
- cyclopropyl: CC(=O)C(NC(=O)c1ccccc1)C1CC1, CC(=O)C(NC(=O)c1cc[c]cc1)C1CC1 + [H], 112.8
- vinyl: C=CC(NC(=O)c1ccccc1)C(C)=O, C=CC(NC(=O)c1cc[c]cc1)C(C)=O + [H], 112.8
- tert-butyl: CC(=O)C(NC(=O)c1ccccc1)C(C)(C)C, CC(=O)C(NC(=O)c1cc[c]cc1)C(C)(C)C + [H], 112.8
- dimethylamino: CC(=O)C(NC(=O)c1ccccc1)N(C)C, CC(=O)C(NC(=O)c1cc[c]cc1)N(C)C + [H], 112.8
- aminomethyl: CC(=O)C(CN)NC(=O)c1ccccc1, CC(=O)C(CN)NC(=O)c1cc[c]cc1 + [H], 112.8
- H: CC(=O)CNC(=O)c1ccccc1, CC(=O)CNC(=O)c1cc[c]cc1 + [H], 112.8
- methoxycarbonyl: COC(=O)C(NC(=O)c1ccccc1)C(C)=O, COC(=O)C(NC(=O)c1cc[c]cc1)C(C)=O + [H], 112.9
- amino: CC(=O)C(N)NC(=O)c1ccccc1, CC(=O)C(N)NC(=O)c1cc[c]cc1 + [H], 112.9
- methylthio: CSC(NC(=O)c1ccccc1)C(C)=O, CSC(NC(=O)c1cc[c]cc1)C(C)=O + [H], 112.9
- methoxy: COC(NC(=O)c1ccccc1)C(C)=O, COC(NC(=O)c1cc[c]cc1)C(C)=O + [H], 112.9
- ethynyl: C#CC(NC(=O)c1ccccc1)C(C)=O, C#CC(NC(=O)c1cc[c]cc1)C(C)=O + [H], 112.9
- acetamido: CC(=O)NC(NC(=O)c1ccccc1)C(C)=O, CC(=O)NC(NC(=O)c1cc[c]cc1)C(C)=O + [H], 112.9
- carbamoyl: CC(=O)C(NC(=O)c1ccccc1)C(N)=O, CC(=O)C(NC(=O)c1cc[c]cc1)C(N)=O + [H], 112.9
- acetoxy: CC(=O)OC(NC(=O)c1ccccc1)C(C)=O, CC(=O)OC(NC(=O)c1cc[c]cc1)C(C)=O + [H], 112.9
- hydroxy: CC(=O)C(O)NC(=O)c1ccccc1, CC(=O)C(O)NC(=O)c1cc[c]cc1 + [H], 112.9
- cyano: CC(=O)C(C#N)NC(=O)c1ccccc1, CC(=O)C(C#N)NC(=O)c1cc[c]cc1 + [H], 112.9
- acetyl: CC(=O)C(NC(=O)c1ccccc1)C(C)=O, CC(=O)C(NC(=O)c1cc[c]cc1)C(C)=O + [H], 112.9
- trifluoromethyl: CC(=O)C(NC(=O)c1ccccc1)C(F)(F)F, CC(=O)C(NC(=O)c1cc[c]cc1)C(F)(F)F + [H], 112.9
- fluoro: CC(=O)C(F)NC(=O)c1ccccc1, CC(=O)C(F)NC(=O)c1cc[c]cc1 + [H], 112.9
- formyl: CC(=O)C(C=O)NC(=O)c1ccccc1, CC(=O)C(C=O)NC(=O)c1cc[c]cc1 + [H], 113.0
- bromo: CC(=O)C(Br)NC(=O)c1ccccc1, CC(=O)C(Br)NC(=O)c1cc[c]cc1 + [H], 113.0
- chloro: CC(=O)C(Cl)NC(=O)c1ccccc1, CC(=O)C(Cl)NC(=O)c1cc[c]cc1 + [H], 113.0
- nitro: CC(=O)C(NC(=O)c1ccccc1)[N+](=O)[O-], CC(=O)C(NC(=O)c1cc[c]cc1)[N+](=O)[O-] + [H], 113.0
- methylsulfonyl: CC(=O)C(NC(=O)c1ccccc1)S(C)(=O)=O, CC(=O)C(NC(=O)c1cc[c]cc1)S(C)(=O)=O + [H], 113.0
- carboxy: CC(=O)C(NC(=O)c1ccccc1)C(=O)O, CC(=O)C(NC(=O)c1cc[c]cc1)C(=O)O + [H], 113.1
- hydroxymethyl: CC(=O)C(CO)NC(=O)c1ccccc1, CC(=O)C(CO)NC(=O)c1cc[c]cc1 + [H], 113.1